## Bond strengths (calculated, isolated molecules, 298.15 K, some bonds left out, ±2 kJ/mol)

### C#Cc1cc(C(F)(F)F)cc(Br)n1

bond	radicals formed	bond dissociation enthalpy (kJ/mol)
C-H	[C]#Cc1cc(C(F)(F)F)cc(Br)n1 + hydrogen atom, [H]	561
C-C	[C]#C + FC(F)(F)c1c[c]nc(Br)c1	561
C-F	C#Cc1cc([C](F)F)cc(Br)n1 + fluorine atom, [F]	492
C-H	C#Cc1[c]c(C(F)(F)F)cc(Br)n1 + hydrogen atom, [H]	486
C-H	C#Cc1cc(C(F)(F)F)[c]c(Br)n1 + hydrogen atom, [H]	486
C-C	C#Cc1c[c]cc(Br)n1 + F[C](F)F	451
C-Br	C#Cc1cc(C(F)(F)F)c[c]n1 + bromine atom, [Br]	322

### CC(C)(C)CC(=O)NCS(C)(=O)=O

bond	radicals formed	bond dissociation enthalpy (kJ/mol)
N-H	CC(C)(C)CC(=O)[N]CS(C)(=O)=O + hydrogen atom, [H]	464
C-H	[CH2]S(=O)(=O)CNC(=O)CC(C)(C)C + hydrogen atom, [H]	435
C-H	[CH2]C(C)(C)CC(=O)NCS(C)(=O)=O + hydrogen atom, [H]	428
C-N	CC(C)(C)CC([NH])=O + [CH2]S(C)(=O)=O	419
C-N	CC(C)(C)C[C]=O + CS(=O)(=O)C[NH]	411
C-H	CC(C)(C)[CH]C(=O)NCS(C)(=O)=O + hydrogen atom, [H]	398
C-H	CC(C)(C)CC(=O)N[CH]S(C)(=O)=O + hydrogen atom, [H]	394
C-C	[CH2]C(C)(C)C + CS(=O)(=O)CN[C]=O	379
C-C	methyl radical, [CH3] + C[C](C)CC(=O)NCS(C)(=O)=O	366
C-C	tert-butyl radical, C[C](C)C + [CH2]C(=O)NCS(C)(=O)=O	350
C-S	CC(C)(C)CC(=O)NC[S](=O)=O + methyl radical, [CH3]	301
C-S	[CH2]NC(=O)CC(C)(C)C + C[S](=O)=O	279

### ONCOc1nnn[nH]1

bond	radicals formed	bond dissociation enthalpy (kJ/mol)
C-O	[O]CNO + [c]1nnn[nH]1	479
N-H	ONCOC1=NN=N[N]1 + hydrogen atom, [H]	428
C-H	ON[CH]Oc1nnn[nH]1 + hydrogen atom, [H]	426
N-H	O[N]COc1nnn[nH]1 + hydrogen atom, [H]	366
O-H	[O]NCOc1nnn[nH]1 + hydrogen atom, [H]	329
C-N	[NH]O + [CH2]Oc1nnn[nH]1	318
C-O	[CH2]NO + [O]c1nnn[nH]1	299
N-O	hydroxyl radical, [OH] + [NH]COc1nnn[nH]1	278

### C#CCC(=CCC#N)C1CC1

bond	radicals formed	bond dissociation enthalpy (kJ/mol)
C-H	[C]#CCC(=CCC#N)C1CC1 + hydrogen atom, [H]	558
C-C	[C]#C + [CH2]C(=CCC#N)C1CC1	466
C-H	C#CCC(=[C]CC#N)C1CC1 + hydrogen atom, [H]	461
C-C	C#CC[C]=CCC#N + [CH]1CC1	456
C-H	C#CCC(=CCC#N)C1[CH]C1 + hydrogen atom, [H]	455
C-C	C#CCC(=C[CH2])C1CC1 + [C]#N	439
C-H	C#CCC(=CCC#N)[C]1CC1 + hydrogen atom, [H]	398
C-C	[CH]=C(CC#C)C1CC1 + [CH2]C#N	392
C-C	C#C[CH2] + N#CCC=[C]C1CC1	356
C-H	C#CCC(=C[CH]C#N)C1CC1 + hydrogen atom, [H]	334
C-H	C#C[CH]C(=CCC#N)C1CC1 + hydrogen atom, [H]	333

### O=C(O)c1c[nH]c2cc(Cl)ccc12

bond	radicals formed	bond dissociation enthalpy (kJ/mol)
C-H	O=C(O)c1[c][nH]c2cc(Cl)ccc12 + hydrogen atom, [H]	504
C-C	O=[C]O + Clc1ccc2[c]c[nH]c2c1	488
C-H	O=C(O)c1c[nH]c2[c]c(Cl)ccc12 + hydrogen atom, [H]	484
C-H	O=C(O)c1c[nH]c2cc(Cl)c[c]c12 + hydrogen atom, [H]	481
C-H	O=C(O)c1c[nH]c2cc(Cl)[c]cc12 + hydrogen atom, [H]	480
O-H	[O]C(=O)c1c[nH]c2cc(Cl)ccc12 + hydrogen atom, [H]	461
C-O	O=[C]c1c[nH]c2cc(Cl)ccc12 + hydroxyl radical, [OH]	456
C-Cl	O=C(O)c1c[nH]c2c[c]ccc12 + chlorine atom, [Cl]	406
N-H	O=C(O)C1=C[N]c2cc(Cl)ccc21 + hydrogen atom, [H]	396

### O=C(CC(F)(F)F)NCS

bond	radicals formed	bond dissociation enthalpy (kJ/mol)
C-F	O=C(C[C](F)F)NCS + fluorine atom, [F]	529
N-H	O=C(CC(F)(F)F)[N]CS + hydrogen atom, [H]	455
C-H	O=C([CH]C(F)(F)F)NCS + hydrogen atom, [H]	418
C-N	O=[C]CC(F)(F)F + [NH]CS	409
C-C	[CH2]C(=O)NCS + F[C](F)F	396
C-H	O=C(CC(F)(F)F)N[CH]S + hydrogen atom, [H]	387
C-N	[NH]C(=O)CC(F)(F)F + [CH2]S	385
C-C	O=[C]NCS + [CH2]C(F)(F)F	373
S-H	O=C(CC(F)(F)F)NC[S] + hydrogen atom, [H]	370
C-S	[CH2]NC(=O)CC(F)(F)F + sulfanyl radical, [SH]	289

### CNCC1(F)CS1

bond	radicals formed	bond dissociation enthalpy (kJ/mol)
C-F	CNC[C]1CS1 + fluorine atom, [F]	480
C-H	CNCC1(F)[CH]S1 + hydrogen atom, [H]	420
N-H	C[N]CC1(F)CS1 + hydrogen atom, [H]	400
C-H	[CH2]NCC1(F)CS1 + hydrogen atom, [H]	388
C-H	CN[CH]C1(F)CS1 + hydrogen atom, [H]	380
C-C	[CH2]NC + F[C]1CS1	373
C-N	methyl radical, [CH3] + [NH]CC1(F)CS1	348

### CCC(O)C[N+](=O)[O-]

bond	radicals formed	bond dissociation enthalpy (kJ/mol)
O-H	CCC([O])C[N+](=O)[O-] + hydrogen atom, [H]	453
C-H	[CH2]CC(O)C[N+](=O)[O-] + hydrogen atom, [H]	427
C-H	C[CH]C(O)C[N+](=O)[O-] + hydrogen atom, [H]	419
C-H	CCC(O)[CH][N+](=O)[O-] + hydrogen atom, [H]	414
C-O	CC[CH]C[N+](=O)[O-] + hydroxyl radical, [OH]	404
C-H	CC[C](O)C[N+](=O)[O-] + hydrogen atom, [H]	393
C-C	methyl radical, [CH3] + [CH2]C(O)C[N+](=O)[O-]	381
C-C	CC[CH]O + [CH2][N+](=O)[O-]	373
C-C	ethyl radical, [CH2]C + O=[N+]([O-])C[CH]O	359
C-N	[CH2]C(O)CC + O=[N+][O-]	266